A relaxed molecule: calculated positions (Å); atoms in the order of the SMILES, hydrogens last

C=CCCOC(=S)COC(F)(F)F:

C1: at (-1.410, -2.417, 0.019)
C2: at (-2.022, -1.250, -0.168)
C3: at (-2.207, -0.217, 0.900)
C4: at (-1.487, 1.075, 0.582)
O5: at (-0.081, 0.773, 0.564)
C6: at (0.757, 1.722, 0.208)
S7: at (0.403, 3.269, -0.158)
C8: at (2.190, 1.232, 0.235)
O9: at (2.314, -0.185, 0.134)
C10: at (2.342, -0.660, -1.120)
F11: at (1.308, -0.239, -1.855)
F12: at (2.317, -1.977, -1.066)
F13: at (3.448, -0.288, -1.775)
H14: at (-1.289, -3.124, -0.788)
H15: at (-1.007, -2.688, 0.986)
H16: at (-2.403, -0.999, -1.154)
H17: at (-1.857, -0.600, 1.858)
H18: at (-3.266, 0.026, 1.010)
H19: at (-1.664, 1.848, 1.329)
H20: at (-1.763, 1.474, -0.395)
H21: at (2.621, 1.490, 1.199)
H22: at (2.755, 1.736, -0.546)

Bonds of each atom but hydrogen, with their lengths:
C1: C2 1.331, H14 1.080, H15 1.082
C2: C1 1.331, C3 1.497, H16 1.086
C3: C2 1.497, C4 1.513, H17 1.089, H18 1.092
C4: C3 1.513, O5 1.438, H19 1.089, H20 1.091
O5: C4 1.438, C6 1.315
C6: O5 1.315, S7 1.629, C8 1.515
S7: C6 1.629
C8: C6 1.515, O9 1.426, H21 1.087, H22 1.088
O9: C8 1.426, C10 1.341
C10: O9 1.341, F11 1.337, F12 1.318, F13 1.338
F11: C10 1.337
F12: C10 1.318
F13: C10 1.338

Double bonds: C1=C2, C6=S7

Angles: C1–C2–C3 124°, C2–C3–C4 112°, C3–C4–O5 107°, C4–O5–C6 118°, O5–C6–S7 127°, O5–C6–C8 111°, S7–C6–C8 121°, C6–C8–O9 114°, C8–O9–C10 115°, O9–C10–F11 113°, O9–C10–F12 108°, O9–C10–F13 112°, F11–C10–F12 109°, F11–C10–F13 106°, F12–C10–F13 108°